Geometry (calculated, gas phase, Å, at the energy minimum)

**C=CC[C@H]1CN1C=C, C7H11N**

Rotational constants (GHz): 3.589, 1.171, 0.944

19
C=CC[C@H]1CN1C=C C7H11N
C 0.364 1.988 0.740
H -2.954 -1.870 -1.887
C 0.372 -0.440 0.657
H -0.218 3.988 0.527
C -1.058 -1.265 -1.191
H 0.515 3.178 -0.978
H 2.590 -0.453 0.634
C -2.086 -2.107 -1.288
H 1.838 0.380 2.083
H 1.050 -1.536 -1.017
H -0.419 -0.340 1.393
H -2.083 -3.058 -0.771
H 0.064 1.917 1.786
H -1.087 -0.316 -1.715
N 0.921 0.826 0.146
C 1.715 0.002 1.076
C 0.211 3.117 0.056
H 0.096 -2.491 0.121
C 0.169 -1.520 -0.372

**C=CC[C@H]1C[N@@]1CC#N, C7H10N2**

Rotational constants (GHz): 2.528, 1.008, 0.772

19
C=CC[C@H]1C[N@@]1CC#N C7H10N2
C -0.744 0.238 -0.179
H 1.036 -1.527 -1.322
H 0.577 -1.938 0.897
H -0.703 1.066 -0.890
C 1.869 -0.859 -1.084
H 2.785 -1.447 -1.136
H -3.688 1.428 1.261
H 0.592 1.134 1.298
C 0.491 0.244 0.690
H -2.149 -0.444 1.378
H -2.672 2.201 -0.076
C 1.048 -1.020 1.233
H -0.797 -0.687 -0.755
N 1.940 1.000 -2.933
C 1.923 0.181 -2.118
H 1.494 -1.058 2.216
C -1.974 0.359 0.669
N 1.795 -0.253 0.235
C -2.822 1.383 0.617

**C=CC[C@H]1C[N@]1CN, C6H12N2**

Rotational constants (GHz): 3.013, 1.334, 0.988

20
C=CC[C@H]1C[N@]1CN C6H12N2
N 1.194 -0.643 0.032
H -0.684 1.078 1.615
H 1.749 -2.597 0.422
H 2.418 0.420 -1.397
H -2.553 2.594 -0.283
H 0.295 -1.876 2.158
C -2.212 2.110 0.622
H 0.385 -2.459 -0.696
C -0.018 1.520 -0.433
H -2.890 2.096 1.464
C 0.831 -2.047 0.219
H -0.410 2.073 -1.289
C 1.625 -0.310 -1.327
C -1.001 1.559 0.695
H 1.668 -1.120 -2.046
H 0.918 1.993 -0.127
C 0.289 0.102 -0.837
H -0.959 -1.772 1.128
N -0.090 -2.261 1.305
H -0.556 -0.461 -1.227

**C=CC[C@H]1C[N@]1OC(C)=O, C7H11NO2**

Rotational constants (GHz): 2.022, 0.885, 0.657

21
C=CC[C@H]1C[N@]1OC(C)=O C7H11NO2
N -0.852 -1.098 -0.090
C -2.987 1.861 -0.269
H -0.909 -1.629 -2.194
O -1.826 -0.145 -0.573
H 1.407 -2.045 0.741
H 3.954 0.310 0.579
H -2.569 2.479 -1.063
C 1.645 -1.131 0.191
H -3.308 2.503 0.544
H 1.129 0.295 1.782
O -1.212 1.131 1.190
C 3.127 0.597 1.217
H 0.510 0.134 -1.225
C -1.916 0.939 0.238
H 2.514 -1.341 -0.436
C -0.397 -1.850 -1.270
C 0.467 -0.803 -0.686
H 3.297 1.403 1.917
H -0.199 -2.892 -1.066
C 1.949 -0.018 1.146
H -3.824 1.302 -0.675